**Calculated conformers (gas phase, atoms numbered as in the SMILES, hydrogens last, ±0.004 eV)**

**CC(=O)OCOC(=O)[C@H](O)S(C)(=O)=O**

conformer	shape	relative energy (eV)
1	C1-C2-O4-C5 180°; C2-O4-C5-O6 -83°; O4-C5-O6-C7 -80°; C5-O6-C7-O8 3°; O6-C7-C9-O10 -170°; hydrogen bond O10-H···O8 2.07 Å	0.000
2	C1-C2-O4-C5 -177°; C2-O4-C5-O6 179°; O4-C5-O6-C7 -80°; C5-O6-C7-O8 2°; O6-C7-C9-O10 -173°; hydrogen bond O10-H···O8 2.06 Å	0.041
3	C1-C2-O4-C5 179°; C2-O4-C5-O6 -82°; O4-C5-O6-C7 -79°; C5-O6-C7-O8 5°; O6-C7-C9-O10 -151°; hydrogen bond O10-H···O8 2.16 Å	0.050
4	C1-C2-O4-C5 178°; C2-O4-C5-O6 -177°; O4-C5-O6-C7 78°; C5-O6-C7-O8 5°; O6-C7-C9-O10 -167°; hydrogen bond O10-H···O8 2.09 Å	0.052
5	C1-C2-O4-C5 -176°; C2-O4-C5-O6 172°; O4-C5-O6-C7 -78°; C5-O6-C7-O8 -4°; O6-C7-C9-O10 39°	0.136

**CC(C)(C)[C@H](O)C(=O)OCCO**

conformer	shape	relative energy (eV)
1	C1-C2-C5-O6 -177°; C2-C5-O6-H23 -103°; C2-C5-C7-O8 100°; C5-C7-O9-C10 176°; C7-O9-C10-C11 -178°; hydrogen bond O6-H···O8 2.09 Å	0.000
2	C1-C2-C5-O6 -174°; C2-C5-O6-H23 -106°; C2-C5-C7-O8 102°; C5-C7-O9-C10 -178°; C7-O9-C10-C11 -73°; hydrogen bond O6-H···O8 2.05 Å; hydrogen bond O12-H···O8 1.93 Å	0.016
3	C1-C2-C5-O6 62°; C2-C5-O6-H23 -101°; C2-C5-C7-O8 99°; C5-C7-O9-C10 174°; C7-O9-C10-C11 73°; hydrogen bond O6-H···O8 2.10 Å; hydrogen bond O12-H···O8 1.94 Å	0.020
4	C1-C2-C5-O6 -51°; C2-C5-O6-H23 -112°; C2-C5-C7-O8 107°; C5-C7-O9-C10 176°; C7-O9-C10-C11 -79°; hydrogen bond O6-H···O8 2.02 Å	0.044
5	C1-C2-C5-O6 67°; C2-C5-O6-H23 -110°; C2-C5-C7-O8 106°; C5-C7-O9-C10 176°; C7-O9-C10-C11 -173°; hydrogen bond O6-H···O8 2.03 Å	0.060

**CC(C)(C)[C@H](O)C(=O)OCCc1ccccc1**

conformer	shape	relative energy (eV)
1	C1-C2-C5-O6 -172°; C2-C5-O6-H28 -112°; C2-C5-C7-O8 106°; C5-C7-O9-C10 -179°; C7-O9-C10-C11 -79°; hydrogen bond O6-H···O8 2.02 Å	0.000
2	C1-C2-C5-O6 -57°; C2-C5-O6-H28 -106°; C2-C5-C7-O8 102°; C5-C7-O9-C10 -180°; C7-O9-C10-C11 82°; hydrogen bond O6-H···O8 2.06 Å	0.029
3	C1-C2-C5-O6 -171°; C2-C5-O6-H28 -112°; C2-C5-C7-O8 108°; C5-C7-O9-C10 -177°; C7-O9-C10-C11 78°; hydrogen bond O6-H···O8 2.02 Å	0.035
4	C1-C2-C5-O6 -50°; C2-C5-O6-H28 -118°; C2-C5-C7-O8 110°; C5-C7-O9-C10 -175°; C7-O9-C10-C11 103°; hydrogen bond O6-H···O8 2.00 Å	0.044
5	C1-C2-C5-O6 -54°; C2-C5-O6-H28 -88°; C2-C5-C7-O8 -78°; C5-C7-O9-C10 -173°; C7-O9-C10-C11 168°	0.071

**CC(C)(C)[C@H](O)C(=O)OCN**

conformer	shape	relative energy (eV)
1	C1-C2-C5-O6 -55°; C2-C5-O6-H22 -110°; C2-C5-C7-O8 105°; C5-C7-O9-C10 -180°; C7-O9-C10-N11 179°; hydrogen bond O6-H···O8 2.02 Å	0.000
2	C1-C2-C5-O6 -51°; C2-C5-O6-H22 -114°; C2-C5-C7-O8 108°; C5-C7-O9-C10 179°; C7-O9-C10-N11 -178°; hydrogen bond O6-H···O8 2.01 Å	0.001
3	C1-C2-C5-O6 -170°; C2-C5-O6-H22 -100°; C2-C5-C7-O8 -77°; C5-C7-O9-C10 -178°; C7-O9-C10-N11 72°	0.013
4	C1-C2-C5-O6 -171°; C2-C5-O6-H22 -99°; C2-C5-C7-O8 -77°; C5-C7-O9-C10 -179°; C7-O9-C10-N11 -178°	0.082
5	C1-C2-C5-O6 -174°; C2-C5-O6-H22 -95°; C2-C5-C7-O8 -79°; C5-C7-O9-C10 -179°; C7-O9-C10-N11 -179°	0.082

**CC(C)(C)[C@H](O)C(=O)OCS**

conformer	shape	relative energy (eV)
1	C1-C2-C5-O6 -176°; C2-C5-O6-H22 -102°; C2-C5-C7-O8 99°; C5-C7-O9-C10 177°; C7-O9-C10-S11 -77°; hydrogen bond O6-H···O8 2.10 Å	0.000
2	C1-C2-C5-O6 64°; C2-C5-O6-H22 -111°; C2-C5-C7-O8 106°; C5-C7-O9-C10 -179°; C7-O9-C10-S11 78°; hydrogen bond O6-H···O8 2.04 Å	0.026
3	C1-C2-C5-O6 -57°; C2-C5-O6-H22 -104°; C2-C5-C7-O8 100°; C5-C7-O9-C10 176°; C7-O9-C10-S11 -78°; hydrogen bond O6-H···O8 2.09 Å	0.040
4	C1-C2-C5-O6 -171°; C2-C5-O6-H22 -99°; C2-C5-C7-O8 -79°; C5-C7-O9-C10 -179°; C7-O9-C10-S11 -78°	0.103
5	C1-C2-C5-O6 61°; C2-C5-O6-H22 -103°; C2-C5-C7-O8 100°; C5-C7-O9-C10 179°; C7-O9-C10-S11 -174°; hydrogen bond O6-H···O8 2.09 Å	0.112

**CC(C)(C)[C@H](O)C(=O)OCc1ccccc1**

conformer	shape	relative energy (eV)
1	C1-C2-C5-O6 64°; C2-C5-O6-H27 -105°; C2-C5-C7-O8 102°; C5-C7-O9-C10 173°; C7-O9-C10-C11 -85°; hydrogen bond O6-H···O8 2.05 Å	0.000
2	C1-C2-C5-O6 -50°; C2-C5-O6-H27 -115°; C2-C5-C7-O8 110°; C5-C7-O9-C10 -179°; C7-O9-C10-C11 88°; hydrogen bond O6-H···O8 2.00 Å	0.048
3	C1-C2-C5-O6 68°; C2-C5-O6-H27 -114°; C2-C5-C7-O8 109°; C5-C7-O9-C10 179°; C7-O9-C10-C11 -177°; hydrogen bond O6-H···O8 2.01 Å	0.061
4	C1-C2-C5-O6 -172°; C2-C5-O6-H27 -92°; C2-C5-C7-O8 -79°; C5-C7-O9-C10 -172°; C7-O9-C10-C11 85°	0.081